# Isomers of C8H13NO4, calculated (isolated molecules, 298.15 K, from a machine-learned potential, ±0.2 kcal/mol)

| isomer | enthalpy above the lowest of these (kcal/mol) |
| --- | --- |
| CC(C)(C)/C=C/C(=O)OC[N+](=O)[O-] | 0.0 |
| CC(C)(C)/C=C\C(=O)OC[N+](=O)[O-] | 5.4 |